Computed conformers (isolated molecules, atoms numbered as in the SMILES, hydrogens last, machine-learned potential, ±0.004 eV)

O=C(O)[C@H]1CC[C@@H](Oc2ccccc2)C1:

{"conformer": "1", "shape": "O1-C2-O3-H16 -2°; O1-C2-C4-C5 19°; C6-C7-O8-C9 -178°; C7-O8-C9-C10 -168°", "relative_energy_ev": 0.000}
{"conformer": "2", "shape": "O1-C2-O3-H16 -1°; O1-C2-C4-C5 14°; C6-C7-O8-C9 -71°; C7-O8-C9-C10 169°", "relative_energy_ev": 0.016}
{"conformer": "3", "shape": "O1-C2-O3-H16 0°; O1-C2-C4-C5 -127°; C6-C7-O8-C9 -73°; C7-O8-C9-C10 -9°", "relative_energy_ev": 0.031}
{"conformer": "4", "shape": "O1-C2-O3-H16 -1°; O1-C2-C4-C5 -8°; C6-C7-O8-C9 -168°; C7-O8-C9-C10 2°", "relative_energy_ev": 0.065}

COCC[C@H](Br)[N+](=O)[O-]:

{"conformer": "1", "shape": "C1-O2-C3-C4 -178°; O2-C3-C4-C5 58°; C3-C4-C5-Br6 -179°; C4-C5-N7-O8 -136°", "relative_energy_ev": 0.000}
{"conformer": "2", "shape": "C1-O2-C3-C4 179°; O2-C3-C4-C5 -57°; C3-C4-C5-Br6 -66°; C4-C5-N7-O8 -136°", "relative_energy_ev": 0.010}
{"conformer": "3", "shape": "C1-O2-C3-C4 179°; O2-C3-C4-C5 -57°; C3-C4-C5-Br6 -165°; C4-C5-N7-O8 -136°", "relative_energy_ev": 0.073}
{"conformer": "4", "shape": "C1-O2-C3-C4 79°; O2-C3-C4-C5 59°; C3-C4-C5-Br6 -177°; C4-C5-N7-O8 -140°", "relative_energy_ev": 0.084}
{"conformer": "5", "shape": "C1-O2-C3-C4 179°; O2-C3-C4-C5 176°; C3-C4-C5-Br6 -179°; C4-C5-N7-O8 53°", "relative_energy_ev": 0.091}

C=CCO/C=C/CCl:

{"conformer": "1", "shape": "C1-C2-C3-O4 -2°; C2-C3-O4-C5 180°; C3-O4-C5-C6 -1°; C5-C6-C7-Cl8 -113°", "relative_energy_ev": 0.000}
{"conformer": "2", "shape": "C1-C2-C3-O4 -127°; C2-C3-O4-C5 -178°; C3-O4-C5-C6 -3°; C5-C6-C7-Cl8 -114°", "relative_energy_ev": 0.001}
{"conformer": "3", "shape": "C1-C2-C3-O4 125°; C2-C3-O4-C5 179°; C3-O4-C5-C6 0°; C5-C6-C7-Cl8 -113°", "relative_energy_ev": 0.002}
{"conformer": "4", "shape": "C1-C2-C3-O4 -1°; C2-C3-O4-C5 -81°; C3-O4-C5-C6 5°; C5-C6-C7-Cl8 -111°", "relative_energy_ev": 0.026}
{"conformer": "5", "shape": "C1-C2-C3-O4 -124°; C2-C3-O4-C5 -78°; C3-O4-C5-C6 -1°; C5-C6-C7-Cl8 -113°", "relative_energy_ev": 0.041}

C=CCO/C=C\CCl:

{"conformer": "1", "shape": "C1-C2-C3-O4 -3°; C2-C3-O4-C5 -77°; C3-O4-C5-C6 164°; C5-C6-C7-Cl8 -103°", "relative_energy_ev": 0.000}
{"conformer": "2", "shape": "C1-C2-C3-O4 -126°; C2-C3-O4-C5 70°; C3-O4-C5-C6 -167°; C5-C6-C7-Cl8 114°", "relative_energy_ev": 0.022}
{"conformer": "3", "shape": "C1-C2-C3-O4 -3°; C2-C3-O4-C5 -79°; C3-O4-C5-C6 177°; C5-C6-C7-Cl8 111°", "relative_energy_ev": 0.023}
{"conformer": "4", "shape": "C1-C2-C3-O4 -126°; C2-C3-O4-C5 69°; C3-O4-C5-C6 -176°; C5-C6-C7-Cl8 112°", "relative_energy_ev": 0.023}
{"conformer": "5", "shape": "C1-C2-C3-O4 -124°; C2-C3-O4-C5 70°; C3-O4-C5-C6 171°; C5-C6-C7-Cl8 -113°", "relative_energy_ev": 0.027}

CC(=O)c1ncccc1Oc1nncs1:

{"conformer": "1", "shape": "C1-C2-C4-N5 30°; C8-C9-O10-C11 -126°; C9-O10-C11-N12 14°", "relative_energy_ev": 0.000}
{"conformer": "2", "shape": "C1-C2-C4-N5 20°; C8-C9-O10-C11 -123°; C9-O10-C11-N12 15°", "relative_energy_ev": 0.002}
{"conformer": "3", "shape": "C1-C2-C4-N5 15°; C8-C9-O10-C11 -119°; C9-O10-C11-N12 16°", "relative_energy_ev": 0.003}
{"conformer": "4", "shape": "C1-C2-C4-N5 -11°; C8-C9-O10-C11 118°; C9-O10-C11-N12 -14°", "relative_energy_ev": 0.004}

CON1CCN(C(C)=O)CC1:

{"conformer": "1", "shape": "C1-O2-N3-C4 -115°; C5-N6-C7-C8 176°", "relative_energy_ev": 0.000}
{"conformer": "2", "shape": "C1-O2-N3-C4 118°; C5-N6-C7-C8 176°", "relative_energy_ev": 0.001}
{"conformer": "3", "shape": "C1-O2-N3-C4 -116°; C5-N6-C7-C8 -178°", "relative_energy_ev": 0.048}